# Calculated tautomeric equilibria (gas phase, 298.15 K, from a machine-learned potential, ±0.5 kcal/mol)

| tautomer A | tautomer B | ΔH (A to B) (kcal/mol) | ΔG (A to B) (kcal/mol) |
| --- | --- | --- | --- |
| C=Cc1cc(Cc2ccccc2)[nH]n1 | CC=C1C=C(Cc2ccccc2)N=N1 | 19.0 | 18.6 |
| C=Cc1cc(Cc2ccccc2)[nH]n1 | C=Cc1cc(Cc2ccccc2)n[nH]1 | 0.6 | 0.3 |
| C#CCCC(O)CC(=O)O | C#CCCC(O)C=C(O)O | 23.7 | 24.2 |
| NC(=O)CCCCCC(=O)O | N=C(O)CCCCC=C(O)O | 34.8 | 35.4 |
| NC(=O)CCCCCC(=O)O | NC(O)=CCCCC=C(O)O | 49.9 | 48.5 |
| NC(=O)CCCCCC(=O)O | NC(=O)CCCCC=C(O)O | 23.0 | 22.7 |
| NC(=O)CCCCCC(=O)O | NC(O)=CCCCCC(=O)O | 23.2 | 23.8 |